## Reaction enthalpies from bond strengths (calculated, isolated molecules, 298.15 K, bond dissociation enthalpies in kcal/mol, machine-learned potential, ±0.5 kcal/mol)

CC(C)C=CN(C)C + hydrogen fluoride, F -> CC(C)C=CF + dimethylamine, CNC; broken C-N in CC(C)C=CN(C)C 94.8, F-H in hydrogen fluoride, F 136.3; formed C-F in CC(C)C=CF 123.7, N-H in dimethylamine, CNC 93.8; ΔH 231.1 - 217.5 = 13.6 kcal/mol

CC(C)C=Cc1ccc(N)cc1 + hydrogen bromide, Br -> CC(C)(Br)C=Cc1ccc(N)cc1 + hydrogen, [H][H]; broken C-H in CC(C)C=Cc1ccc(N)cc1 78.4, Br-H in hydrogen bromide, Br 87.2; formed C-Br in CC(C)(Br)C=Cc1ccc(N)cc1 52.2, H-H in hydrogen, [H][H] 104.1; ΔH 165.6 - 156.3 = 9.3 kcal/mol

CC(C)C=Cc1ccco1 + water, O -> CC(C)C(O)=Cc1ccco1 + hydrogen, [H][H]; broken C-H in CC(C)C=Cc1ccco1 110.0, O-H in water, O 118.6; formed C-O in CC(C)C(O)=Cc1ccco1 113.5, H-H in hydrogen, [H][H] 104.1; ΔH 228.6 - 217.6 = 11.0 kcal/mol

CC=CB(O)O + water, O -> methanol, CO + C=CB(O)O; broken C-C in CC=CB(O)O 99.6, O-H in water, O 118.6; formed C-O in methanol, CO 91.8, C-H in C=CB(O)O 108.0; ΔH 218.2 - 199.8 = 18.4 kcal/mol

CC=CC(=O)OC + hydrogen peroxide, OO -> methanol, CO + COC(=O)C=CO; broken C-C in CC=CC(=O)OC 104.0, O-O in hydrogen peroxide, OO 50.1; formed C-O in methanol, CO 91.8, C-O in COC(=O)C=CO 119.8; ΔH 154.1 - 211.6 = -57.5 kcal/mol

CC=CC=O + chloromethane, CCl -> acetaldehyde, CC=O + CC=CCl; broken C-C in CC=CC=O 98.4, C-Cl in chloromethane, CCl 83.6; formed C-C in acetaldehyde, CC=O 84.4, C-Cl in CC=CCl 95.7; ΔH 182.0 - 180.1 = 1.9 kcal/mol

CC=CCC(C)=O + chlorine, ClCl -> CC(=O)CCl + CC=CCl; broken C-C in CC=CCC(C)=O 94.9, Cl-Cl in chlorine, ClCl 57.8; formed C-Cl in CC(=O)CCl 76.2, C-Cl in CC=CCl 95.7; ΔH 152.7 - 171.9 = -19.2 kcal/mol

CC=CCCO + methane, C -> CC=CC + ethanol, CCO; broken C-C in CC=CCCO 102.3, C-H in methane, C 104.7; formed C-C in CC=CC 101.4, C-H in ethanol, CCO 101.9; ΔH 207.0 - 203.3 = 3.7 kcal/mol